Reaction enthalpies from bond strengths (calculated, isolated molecules, 298.15 K, bond dissociation enthalpies in kJ/mol, from a machine-learned potential, ±3 kJ/mol)

C#Cc1nc2ccc(S(C)(=O)=O)cc2[nH]1 + OO -> C#CO + CS(=O)(=O)c1ccc2nc(O)[nH]c2c1; broken C-C in C#Cc1nc2ccc(S(C)(=O)=O)cc2[nH]1 593.9, O-O in OO 209.5; formed C-O in C#CO 512.3, C-O in CS(=O)(=O)c1ccc2nc(O)[nH]c2c1 509.1; ΔH 803.4 - 1021.4 = -218.0 kJ/mol